Distorted molecules: calculated positions (Å), relaxed positions (Å), forces (eV/Å, ±0.009) and work on the way back, half of force times distance (eV); atoms in the order of the SMILES, hydrogens last

## O=C[C@@H]1CC[C@H]1C(F)(F)F

17
positions, relaxed positions, forces, work
O -2.016 1.761 -0.316 -2.113 1.714 -0.273 2.647 0.051 0.040 -0.129
C -1.308 1.076 -1.105 -1.611 0.957 -1.068 -12.178 4.541 -0.537 1.565
C -0.418 0.163 -0.858 -0.418 0.104 -0.772 2.391 -4.532 10.267 0.575
C -0.823 -1.378 -0.317 -0.739 -1.373 -0.387 16.839 3.511 -5.754 0.917
C 0.415 -1.286 0.735 0.312 -1.264 0.740 -9.595 3.063 3.640 0.537
C 0.320 0.316 0.655 0.255 0.271 0.599 4.403 -2.698 -6.214 0.092
C 1.683 1.166 0.482 1.553 1.016 0.628 -9.382 -3.160 10.893 1.642
F 2.443 0.568 -0.164 2.453 0.493 -0.221 7.802 -3.670 -6.773 0.370
F 2.170 1.089 1.871 2.107 0.993 1.845 0.170 0.890 -1.561 -0.028
F 1.383 2.339 0.236 1.392 2.297 0.280 0.398 4.579 -1.658 -0.131
H -2.068 0.890 -1.942 -2.054 0.823 -2.071 1.963 0.175 -0.825 0.061
H -0.008 -0.036 -1.677 0.292 0.145 -1.598 4.985 -1.710 -6.281 0.345
H -1.612 -1.597 -0.067 -1.749 -1.463 0.008 -14.631 -2.782 5.698 1.030
H -0.624 -2.161 -1.083 -0.581 -2.128 -1.151 0.262 0.815 -0.017 0.020
H 1.283 -1.512 0.426 1.277 -1.654 0.427 6.047 -2.402 -2.483 0.151
H 0.069 -1.798 1.724 0.050 -1.677 1.709 1.224 1.112 -1.559 0.067
H -0.319 0.850 1.166 -0.425 0.745 1.305 -3.346 2.220 3.124 0.278

Sum of the work: 7.362 eV. Energy above the relaxed shape: 7.103 eV

## Cc1ccc(CO/C=C/CC(=O)O)cc1

29
positions, relaxed positions, forces, work
C -0.125 -2.643 3.675 -0.162 -2.580 3.642 -2.067 3.685 -2.072 0.189
C -0.068 -1.299 2.804 -0.244 -1.358 2.770 -8.730 -6.117 0.605 0.938
C 0.875 -0.447 2.753 0.849 -0.500 2.640 6.643 3.669 -0.812 -0.138
C 0.776 0.724 1.867 0.775 0.643 1.856 -1.821 -0.245 -0.075 0.011
C -0.365 1.125 1.100 -0.398 0.953 1.171 3.066 -24.315 17.557 2.664
C -0.560 1.985 0.366 -0.497 2.206 0.341 3.083 22.259 -8.243 2.660
O 0.873 2.527 -0.228 0.714 2.544 -0.321 -3.240 -0.138 2.239 0.152
C 1.052 1.853 -1.287 1.049 1.785 -1.392 1.280 -3.715 -7.135 0.499
C 0.454 0.728 -2.008 0.412 0.718 -1.875 -3.603 6.215 11.213 0.790
C 0.899 0.173 -3.109 0.918 0.008 -3.088 5.736 -5.984 -4.489 0.501
C -0.043 -0.241 -4.102 -0.123 -0.104 -4.171 -7.647 3.230 -4.580 0.685
O -1.308 0.071 -4.080 -1.298 0.124 -4.054 4.496 -1.693 1.101 -0.008
O 0.387 -0.608 -5.345 0.421 -0.534 -5.330 -0.308 -0.421 -0.665 -0.026
C -1.392 0.020 1.286 -1.488 0.098 1.288 -3.479 3.244 -1.381 0.292
C -1.397 -1.113 2.092 -1.413 -1.042 2.083 5.777 4.644 -0.722 0.122
H -0.877 -3.339 3.356 -0.932 -3.303 3.379 -0.228 -0.040 -0.088 0.005
H 0.793 -2.934 3.499 0.808 -3.064 3.545 4.568 -2.633 -0.512 0.194
H -0.176 -2.354 4.664 -0.295 -2.318 4.692 -0.527 0.309 2.139 0.067
H 1.970 -0.788 3.280 1.769 -0.732 3.160 -3.121 1.485 -1.487 0.444
H 1.524 1.402 1.664 1.634 1.293 1.759 2.344 0.841 0.357 0.100
H -0.642 3.050 0.913 -0.706 3.065 0.977 -0.228 -1.592 -0.348 -0.016
H -1.220 2.180 -0.289 -1.306 2.116 -0.390 -4.632 -0.097 -5.201 0.465
H 1.860 2.322 -1.873 1.953 2.164 -1.851 0.111 -0.340 0.134 0.033
H -0.441 0.284 -1.462 -0.481 0.329 -1.410 1.176 0.369 -1.008 -0.041
H 1.361 -0.918 -2.873 1.222 -1.017 -2.855 -0.440 1.607 -0.170 -0.050
H 1.800 0.640 -3.521 1.797 0.497 -3.506 -0.350 0.129 -0.425 -0.012
H -0.389 -0.560 -6.029 -0.307 -0.607 -5.959 1.767 -0.112 2.575 0.165
H -2.449 0.504 0.813 -2.400 0.315 0.745 2.455 -2.183 0.997 0.233
H -2.229 -1.686 2.080 -2.270 -1.699 2.156 -2.083 -2.060 0.493 0.075

Sum of the work: 10.993 eV. Energy above the relaxed shape: 10.382 eV

## C=C(C)c1cccc(CCC(C)=O)c1

30
positions, relaxed positions, forces, work
C 0.825 -0.911 -2.807 0.829 -0.893 -2.808 0.072 0.518 0.529 0.005
C 1.673 -0.145 -2.068 1.682 -0.169 -2.072 -0.875 -1.257 -0.204 0.012
C 2.964 0.350 -2.633 2.970 0.335 -2.660 0.029 0.127 -1.585 0.021
C 1.357 0.172 -0.656 1.383 0.184 -0.665 1.549 2.425 -0.400 0.036
C 1.927 1.376 -0.104 1.931 1.327 -0.077 -2.568 -3.247 1.912 0.100
C 1.631 1.674 1.223 1.623 1.665 1.236 -0.418 0.021 -0.007 0.002
C 0.769 0.881 1.980 0.767 0.868 1.983 0.484 -0.442 -0.597 0.001
C 0.259 -0.302 1.433 0.219 -0.288 1.425 -1.418 0.809 1.698 0.027
C -0.791 -1.095 2.227 -0.756 -1.127 2.207 1.796 -1.436 -1.073 0.065
C -2.181 -0.576 2.045 -2.184 -0.600 2.041 -0.407 -0.339 -0.293 0.005
C -2.658 -0.747 0.608 -2.667 -0.750 0.608 0.137 -0.153 0.650 0.000
C -3.287 0.421 -0.008 -3.309 0.449 -0.027 -1.425 1.723 -1.676 0.056
O -2.532 -1.795 0.020 -2.519 -1.795 0.011 0.146 -0.360 -0.084 0.001
C 0.541 -0.596 0.133 0.543 -0.621 0.114 -0.280 -1.998 -1.346 0.037
H -0.138 -1.257 -2.422 -0.122 -1.229 -2.419 0.396 0.192 0.014 0.006
H 1.017 -1.168 -3.837 1.068 -1.154 -3.829 0.252 0.052 -0.018 0.007
H 3.105 -0.063 -3.662 3.123 -0.083 -3.653 -0.166 0.352 0.768 -0.002
H 3.848 0.079 -2.075 3.820 0.067 -2.032 0.075 -0.155 0.466 0.010
H 2.966 1.442 -2.732 2.965 1.422 -2.751 -0.005 -0.161 0.048 0.001
H 2.571 1.955 -0.621 2.595 1.963 -0.645 1.843 1.741 -1.710 0.050
H 2.011 2.558 1.692 2.055 2.553 1.677 0.328 0.369 0.012 0.006
H 0.563 1.143 3.000 0.533 1.133 3.007 -0.136 0.087 0.292 0.003
H -0.719 -2.161 1.878 -0.725 -2.160 1.864 -0.319 0.897 0.262 0.000
H -0.499 -1.120 3.261 -0.492 -1.116 3.265 -0.006 0.173 0.558 0.001
H -2.258 0.447 2.372 -2.242 0.445 2.348 -0.053 0.443 -0.012 -0.001
H -2.868 -1.164 2.649 -2.872 -1.169 2.672 -0.153 -0.087 0.175 0.003
H -4.125 0.861 0.586 -4.109 0.832 0.607 0.643 -0.539 -0.159 0.011
H -3.699 0.195 -1.037 -3.692 0.200 -1.013 0.570 0.105 1.164 0.016
H -2.562 1.254 -0.110 -2.558 1.238 -0.108 -0.165 -0.498 0.096 0.004
H 0.168 -1.534 -0.324 0.140 -1.531 -0.306 0.071 0.638 0.522 0.005

Sum of the work: 0.487 eV. Energy above the relaxed shape: 0.481 eV

## C=C(C1CC1)C1CC1

20
positions, relaxed positions, forces, work
C 0.198 0.452 1.775 0.252 0.378 1.707 -1.636 -11.079 -5.475 0.552
C 0.137 -0.010 0.412 0.060 0.093 0.418 0.356 8.073 5.612 0.419
C 0.200 1.138 -0.537 0.145 1.113 -0.662 -2.162 -4.815 -1.179 0.193
C 1.489 1.274 -1.239 1.464 1.324 -1.366 -2.188 3.300 -5.740 0.474
C 0.815 2.340 -0.337 0.886 2.402 -0.491 3.915 6.670 -0.368 0.374
C -0.152 -1.248 -0.027 -0.254 -1.275 -0.075 -4.146 -5.126 0.532 0.268
C -1.607 -1.727 -0.273 -1.700 -1.680 -0.236 -1.375 5.030 6.607 0.304
C -0.841 -2.344 0.884 -0.839 -2.330 0.812 -0.053 3.592 -0.195 0.032
H 0.232 -0.433 2.414 0.229 -0.394 2.463 -0.022 0.969 0.777 0.038
H 0.436 1.335 1.950 0.437 1.391 2.036 1.767 7.496 1.989 0.296
H -0.634 1.236 -1.184 -0.724 1.142 -1.308 -0.929 -0.419 -0.456 0.090
H 2.281 0.681 -1.052 2.313 0.780 -0.979 2.400 -1.520 1.385 0.014
H 1.483 1.504 -2.551 1.456 1.470 -2.436 -0.155 -0.585 4.172 0.252
H 0.444 3.280 -1.020 0.481 3.279 -0.970 0.815 -2.438 2.097 0.069
H 1.418 2.689 0.572 1.375 2.584 0.454 -1.245 -0.762 -1.276 0.142
H 0.303 -1.627 -0.850 0.405 -1.623 -0.862 2.295 -1.036 -1.968 0.127
H -2.448 -0.948 0.196 -2.441 -0.974 0.108 2.185 -2.018 -1.584 0.104
H -1.945 -2.256 -1.038 -1.977 -2.257 -1.105 -0.841 -2.152 -3.339 0.126
H -1.062 -2.026 1.945 -1.036 -2.073 1.841 0.183 -0.600 -1.610 0.100
H -0.428 -3.254 0.697 -0.527 -3.350 0.649 0.837 -2.580 0.020 0.082

Sum of the work: 4.056 eV. Energy above the relaxed shape: 4.173 eV

## CC(=O)Oc1ncccc1Br

17
positions, relaxed positions, forces, work
C -2.291 2.123 -1.256 -2.310 2.086 -1.226 -0.157 -0.919 -0.865 0.006
C -1.632 0.898 -0.704 -1.632 0.880 -0.659 -1.813 -4.650 1.154 0.068
O -2.101 -0.275 -0.571 -2.075 -0.229 -0.584 1.149 4.075 -0.884 0.114
O -0.423 1.172 -0.224 -0.375 1.209 -0.225 0.598 1.784 0.339 0.047
C 0.346 0.194 0.350 0.364 0.167 0.290 0.443 -0.485 -5.610 0.179
N 0.400 0.054 1.578 0.372 0.048 1.600 -1.408 0.621 3.999 0.062
C 1.066 -0.938 2.101 1.125 -0.920 2.131 2.147 -1.089 1.399 0.075
C 1.864 -1.794 1.339 1.885 -1.795 1.370 0.303 -1.294 1.188 0.022
C 1.860 -1.674 -0.035 1.869 -1.659 -0.013 -1.507 2.768 0.384 0.018
C 1.096 -0.566 -0.571 1.095 -0.654 -0.566 1.122 -2.685 2.116 0.123
Br 1.043 -0.449 -2.379 1.032 -0.410 -2.427 -0.255 0.526 -1.399 0.045
H -3.374 1.864 -1.420 -3.330 1.835 -1.492 1.318 0.470 -0.401 0.037
H -1.659 2.444 -2.149 -1.763 2.416 -2.107 -1.309 -0.248 0.985 0.092
H -2.228 2.864 -0.478 -2.290 2.894 -0.498 0.082 0.497 0.118 0.004
H 1.151 -1.024 3.203 1.111 -0.990 3.210 -0.466 0.207 -0.808 0.010
H 2.452 -2.599 1.875 2.475 -2.564 1.845 -0.806 1.054 -0.853 0.022
H 2.423 -2.311 -0.647 2.445 -2.312 -0.651 0.559 -0.631 -0.863 0.008

Sum of the work: 0.931 eV. Energy above the relaxed shape: 0.935 eV